# Calculated bonds broken and formed (gas phase, 298.15 K, bond dissociation enthalpies in kJ/mol, from a machine-learned potential, ±2 kJ/mol)

C=CC(CN)CC(C=C)CF + F → C=CC(CN)CC(C=C)C(F)F + [H][H]; broken C-H in C=CC(CN)CC(C=C)CF 420.4, F-H in F 570.3; formed C-F in C=CC(CN)CC(C=C)C(F)F 506.4, H-H in [H][H] 435.4; ΔH 990.7 - 941.8 = 48.9 kJ/mol